# Bond lengths and angles (computed, gas phase, atoms numbered as in the SMILES, hydrogens last)

## COc1ccnc2c1CS2

bond: length (Å)
C1-O2: 1.420
O2-C3: 1.346
C3:C4: 1.406
C4:C5: 1.394
C5:N6: 1.345
N6:C7: 1.317
C7:C8: 1.387
C8-C9: 1.501
C9-S10: 1.863
C8:C3: 1.382
S10-C7: 1.771

angle: value (degrees)
C1-O2-C3: 116.9
O2-C3-C4: 125.6
O2-C3-C8: 119.3
C4-C3-C8: 115.1
C3-C4-C5: 120.0
C4-C5-N6: 125.6
C5-N6-C7: 111.8
N6-C7-C8: 128.7
N6-C7-S10: 134.7
C8-C7-S10: 96.5
C7-C8-C9: 99.7
C7-C8-C3: 118.8
C9-C8-C3: 141.5
C8-C9-S10: 88.9

## COc1ccnc2cnccc12

bond: length (Å)
C1-O2: 1.419
O2-C3: 1.345
C3:C4: 1.373
C4:C5: 1.416
C5:N6: 1.310
N6:C7: 1.364
C7:C8: 1.418
C8:N9: 1.312
N9:C10: 1.359
C10:C11: 1.370
C11:C12: 1.411
C12:C3: 1.424
C12:C7: 1.406

angle: value (degrees)
C1-O2-C3: 116.7
O2-C3-C4: 125.8
O2-C3-C12: 115.8
C4-C3-C12: 118.4
C3-C4-C5: 118.7
C4-C5-N6: 125.3
C5-N6-C7: 116.0
N6-C7-C8: 118.4
N6-C7-C12: 124.1
C8-C7-C12: 117.5
C7-C8-N9: 124.1
C8-N9-C10: 117.5
N9-C10-C11: 124.0
C10-C11-C12: 118.6

## COc1ccncc1C#Cc1nnncc1S(C)(=O)=O

bond: length (Å)
C1-O2: 1.422
O2-C3: 1.340
C3:C4: 1.390
C4:C5: 1.391
C5:N6: 1.334
N6:C7: 1.331
C7:C8: 1.396
C8-C9: 1.418
C9#C10: 1.210
C10-C11: 1.418
C11:N12: 1.353
N12:N13: 1.313
N13:N14: 1.326
N14:C15: 1.334
C15:C16: 1.382
C16-S17: 1.781
S17-C18: 1.761
S17=O19: 1.429
S17=O20: 1.432
C8:C3: 1.406
C16:C11: 1.393

angle: value (degrees)
C1-O2-C3: 117.6
O2-C3-C4: 125.5
O2-C3-C8: 116.3
C4-C3-C8: 118.1
C3-C4-C5: 118.2
C4-C5-N6: 124.8
C5-N6-C7: 116.5
N6-C7-C8: 124.1
C7-C8-C9: 121.7
C7-C8-C3: 118.2
C9-C8-C3: 120.0
C8-C9-C10: 178.2
C9-C10-C11: 178.1
C10-C11-N12: 116.4

## COc1ccncc1C(=O)c1coc2ccc([N+](=O)[O-])nc12

bond: length (Å)
C1-O2: 1.423
O2-C3: 1.344
C3:C4: 1.391
C4:C5: 1.389
C5:N6: 1.335
N6:C7: 1.332
C7:C8: 1.392
C8-C9: 1.483
C9=O10: 1.218
C9-C11: 1.484
C11:C12: 1.358
C12:O13: 1.363
O13:C14: 1.356
C14:C15: 1.380
C15:C16: 1.389
C16:C17: 1.395
C17-N18: 1.486
N18=O19: 1.223
N18-O20: 1.217
C17:N21: 1.314
N21:C22: 1.335
C8:C3: 1.399
C22:C11: 1.446
C22:C14: 1.401

angle: value (degrees)
C1-O2-C3: 116.8
O2-C3-C4: 124.8
O2-C3-C8: 117.1
C4-C3-C8: 118.1
C3-C4-C5: 118.3
C4-C5-N6: 124.8
C5-N6-C7: 116.0
N6-C7-C8: 124.5
C7-C8-C9: 117.9
C7-C8-C3: 118.2
C9-C8-C3: 123.9
C8-C9-O10: 121.1
C8-C9-C11: 119.6
O10-C9-C11: 119.1

## COc1ccncc1/N=N/[C@H]1CCS[C@H]1C

bond: length (Å)
C1-O2: 1.419
O2-C3: 1.343
C3:C4: 1.392
C4:C5: 1.391
C5:N6: 1.333
N6:C7: 1.334
C7:C8: 1.390
C8-N9: 1.423
N9=N10: 1.246
N10-C11: 1.462
C11-C12: 1.523
C12-C13: 1.524
C13-S14: 1.821
S14-C15: 1.831
C15-C16: 1.519
C8:C3: 1.402
C15-C11: 1.533

angle: value (degrees)
C1-O2-C3: 117.0
O2-C3-C4: 125.0
O2-C3-C8: 117.4
C4-C3-C8: 117.6
C3-C4-C5: 118.5
C4-C5-N6: 124.7
C5-N6-C7: 116.3
N6-C7-C8: 124.2
C7-C8-N9: 122.8
C7-C8-C3: 118.8
N9-C8-C3: 118.3
C8-N9-N10: 113.3
N9-N10-C11: 112.2
N10-C11-C12: 108.1

## COc1ccncc1/N=N/[C@H]1CCS[C@@H]1C

bond: length (Å)
C1-O2: 1.419
O2-C3: 1.343
C3:C4: 1.392
C4:C5: 1.391
C5:N6: 1.333
N6:C7: 1.334
C7:C8: 1.389
C8-N9: 1.423
N9=N10: 1.247
N10-C11: 1.459
C11-C12: 1.521
C12-C13: 1.523
C13-S14: 1.825
S14-C15: 1.827
C15-C16: 1.517
C8:C3: 1.401
C15-C11: 1.528

angle: value (degrees)
C1-O2-C3: 116.9
O2-C3-C4: 125.1
O2-C3-C8: 117.3
C4-C3-C8: 117.6
C3-C4-C5: 118.5
C4-C5-N6: 124.6
C5-N6-C7: 116.3
N6-C7-C8: 124.2
C7-C8-N9: 122.7
C7-C8-C3: 118.8
N9-C8-C3: 118.4
C8-N9-N10: 113.2
N9-N10-C11: 112.5
N10-C11-C12: 110.3